Relaxed molecules: calculated positions (Å); atoms in the order of the SMILES, hydrogens last

atom x y z
C1 2.539 2.631 -1.608
S2 1.054 3.066 -0.669
C3 0.320 1.485 -0.515
C4 -0.617 0.907 -1.337
C5 -0.994 -0.388 -0.910
C6 -0.329 -0.763 0.229
S7 -0.534 -2.277 1.078
C8 -1.721 -1.893 2.328
O9 0.703 -2.584 1.729
O10 -1.141 -3.197 0.164
S11 0.749 0.444 0.788
H12 3.097 3.556 -1.736
H13 2.269 2.230 -2.580
H14 3.143 1.918 -1.055
H15 -1.005 1.404 -2.213
H16 -1.699 -1.034 -1.409
H17 -1.877 -2.815 2.886
H18 -1.315 -1.120 2.975
H19 -2.642 -1.571 1.853

Bonds of each atom but hydrogen, with their lengths:
C1: S2 1.810, H12 1.088, H13 1.086, H14 1.086
S2: C1 1.810, C3 1.750
C3: S2 1.750, C4 1.374, S11 1.722
C4: C3 1.374, C5 1.415, H15 1.079
C5: C4 1.415, C6 1.371, H16 1.079
C6: C5 1.371, S7 1.748, S11 1.712
S7: C6 1.748, C8 1.766, O9 1.431, O10 1.432
C8: S7 1.766, H17 1.089, H18 1.087, H19 1.085
O9: S7 1.431
O10: S7 1.432
S11: C3 1.722, C6 1.712

Double bonds: S7=O9, S7=O10
Aromatic bonds: C3:C4, C3:S11, C4:C5, C5:C6, C6:S11

SMILES: CSc1ccc(S(C)(=O)=O)s1

atom x y z
C1 -1.121 -2.330 -0.933
C2 -0.018 -1.752 -0.461
C3 0.009 -0.708 0.610
C4 0.614 0.622 0.149
C5 0.754 1.572 1.330
C6 -0.224 1.257 -0.953
H7 -2.098 -2.069 -0.546
H8 -1.080 -3.077 -1.714
H9 0.943 -2.036 -0.879
H10 -1.007 -0.532 0.976
H11 0.594 -1.079 1.457
H12 1.612 0.415 -0.249
H13 1.373 1.141 2.117
H14 1.204 2.517 1.024
H15 -0.226 1.794 1.758
H16 -0.322 0.597 -1.814
H17 -1.228 1.474 -0.584
H18 0.219 2.195 -1.288

Bonds of each atom but hydrogen, with their lengths:
C1: C2 1.332, H7 1.083, H8 1.082
C2: C1 1.332, C3 1.496, H9 1.086
C3: C2 1.496, C4 1.532, H10 1.094, H11 1.094
C4: C3 1.532, C5 1.522, C6 1.523, H12 1.094
C5: C4 1.522, H13 1.090, H14 1.090, H15 1.092
C6: C4 1.523, H16 1.089, H17 1.091, H18 1.090

Double bond: C1=C2

SMILES: C=CCC(C)C